A relaxed molecule, calculated positions (Å). Atoms in the order of the SMILES, hydrogens last

N[C@@H](F)C(=O)NCO

Positions:
N1 -0.410 -2.189 -1.103
C2 0.241 -0.968 -1.337
F3 -0.501 -0.107 -2.182
C4 0.478 -0.235 -0.020
O5 1.436 -0.498 0.682
N6 -0.468 0.673 0.317
C7 -0.268 1.442 1.526
O8 0.853 2.280 1.466
H9 -1.299 -2.074 -0.641
H10 -0.514 -2.741 -1.938
H11 1.193 -1.130 -1.832
H12 -1.044 1.035 -0.423
H13 -1.137 2.076 1.672
H14 -0.182 0.738 2.353
H15 1.621 1.700 1.462

Double bond: C4=O5

Angles: N1–C2–F3 113°, N1–C2–C4 110°, F3–C2–C4 108°, C2–C4–O5 121°, C2–C4–N6 115°, O5–C4–N6 123°, C4–N6–C7 118°, N6–C7–O8 113°